**Computed electron affinities of radicals (gas phase, 298.15 K, from a machine-learned potential, ±0.02 eV)**

{"radical": "[CH2]C(=O)OC(C)CCC=C", "anion": "C=CCCC(C)OC([CH2-])=O", "electron_affinity_ev": 1.813}
{"radical": "CC[N]C(=O)OCOC(C)=O", "anion": "CC[N-]C(=O)OCOC(C)=O", "electron_affinity_ev": 2.970}
{"radical": "[CH2]C(=O)OCOC(=O)NCC", "anion": "[CH2-]C(=O)OCOC(=O)NCC", "electron_affinity_ev": 2.138}
{"radical": "[CH2]S(=O)(=O)COC(=O)c1cccc(C=O)c1", "anion": "[CH2-]S(=O)(=O)COC(=O)c1cccc(C=O)c1", "electron_affinity_ev": 2.740}
{"radical": "CS(=O)(=O)[CH]OC(=O)c1cccc(C=O)c1", "anion": "CS(=O)(=O)[CH-]OC(=O)c1cccc(C=O)c1", "electron_affinity_ev": 2.578}
{"radical": "[O]c1nc2ccc(Br)cc2[nH]1", "anion": "[O-]c1nc2ccc(Br)cc2[nH]1", "electron_affinity_ev": 2.957}
{"radical": "OC1=Nc2ccc(Br)cc2[N]1", "anion": "Oc1nc2ccc(Br)cc2[n-]1", "electron_affinity_ev": 3.280}